Calculated reaction thermochemistry (isolated molecules, 298.15 K, ±2 kJ/mol):

| reaction | type | ΔH (kJ/mol) | ΔG (kJ/mol) |
| --- | --- | --- | --- |
| COCC1NC1CCl + ClCl -> COCC1(Cl)NC1CCl + Cl | chlorination of a saturated carbon | -128 | -125 |
| COCC1NC1CCl -> C=C1NC1COC + Cl | loss of hydrogen chloride | 98 | 53 |
| COCC1NC1N(C)C + ClCl -> COCC1NC1(Cl)N(C)C + Cl | chlorination of a saturated carbon | -144 | -142 |
| COCC1NC1N(C)C + ClCl -> COC(Cl)C1NC1N(C)C + Cl | chlorination of a saturated carbon | -145 | -143 |
| COCC1NC1[N+](=O)[O-] + ClCl -> COCC1NC1(Cl)[N+](=O)[O-] + Cl | chlorination of a saturated carbon | -98 | -94 |
| COCC1NC1[N+](=O)[O-] + 3 [H][H] -> COCC1NC1N + 2 O | reduction of the nitro group with hydrogen | -445 | -431 |
| CS(=O)(=O)C1NC1C=O + OO -> CS(=O)(=O)C1NC1C(=O)O + O | oxidation of the C(=O)-H group with hydrogen peroxide | -362 | -355 |
| CS(=O)(=O)C1NC1C=O + C -> C=O + CC1NC1S(C)(=O)=O | exchange of groups with methane | 35 | 29 |
| CS(=O)C1NC1[N+](=O)[O-] + ClCl -> CS(=O)C1NC1(Cl)[N+](=O)[O-] + Cl | chlorination of a saturated carbon | -80 | -76 |
| CS(=O)C1NC1[N+](=O)[O-] + ClCl -> O=[N+]([O-])C1NC1S(=O)CCl + Cl | chlorination of a saturated carbon | -100 | -97 |
| CSC1NC1C + ClCl -> CSC1NC1CCl + Cl | chlorination of a saturated carbon | -116 | -114 |
| CSC1NC1C + OO -> CC1NC1S(C)=O + O | oxidation of the sulfur atom with hydrogen peroxide | -223 | -215 |
| CSC1NC1CO + ClCl -> CSC1NC1(Cl)CO + Cl | chlorination of a saturated carbon | -122 | -117 |
| CSC1NC1CO + ClCl -> CSC1(Cl)NC1CO + Cl | chlorination of a saturated carbon | -118 | -114 |
| ClC1NC1C1CCC1 + [H][H] -> CCCCC1NC1Cl | opening of the four-membered ring with hydrogen | -137 | -108 |
| ClC1NC1C1CCC1 -> C1=C(C2CCC2)N1 + Cl | loss of hydrogen chloride | 214 | 164 |